## Calculated tautomeric equilibria (isolated molecules, 298.15 K, ±0.7 kcal/mol)

tautomer A: tautomer B; ΔH (A to B) (kcal/mol); ΔG (A to B) (kcal/mol)
C#Cc1cccc(C(O)=NCC)c1: C#Cc1cccc(C(=O)NCC)c1; -13.6; -13.8
COC(O)=CC=Cc1cccc(NC(C)=O)c1: COC(=O)CC=Cc1cccc(NC(C)=O)c1; -19.3; -18.9
COC(=O)CC=Cc1cccc(N=C(C)O)c1: COC(=O)CC=Cc1cccc(NC(C)=O)c1; -10.5; -10.3
C=C(O)Nc1cccc(C=CCC(=O)OC)c1: COC(=O)CC=Cc1cccc(NC(C)=O)c1; -24.8; -25.4
C=C(O)Nc1cccc(C=CC=C(O)OC)c1: COC(=O)CC=Cc1cccc(NC(C)=O)c1; -43.3; -43.5